## Conformers, computed (isolated molecules, atoms numbered as in the SMILES, hydrogens last, ±0.1 kcal/mol)

### FC(F)/C=N\Cc1ccc(Cl)cc1

conformer,shape,energy above the lowest (kcal/mol)
1,F1-C2-C4-N5 -177°; C4-N5-C6-C7 -114°; N5-C6-C7-C8 117°,0.00
2,F1-C2-C4-N5 -169°; C4-N5-C6-C7 109°; N5-C6-C7-C8 52°,0.13

### FC(F)C/N=C/c1ccco1

conformer,shape,energy above the lowest (kcal/mol)
1,F1-C2-C4-N5 -69°; C2-C4-N5-C6 120°; N5-C6-C7-C8 1°,0.00
2,F1-C2-C4-N5 173°; C2-C4-N5-C6 117°; N5-C6-C7-C8 179°,0.57
3,F1-C2-C4-N5 -59°; C2-C4-N5-C6 -116°; N5-C6-C7-C8 -2°,1.98
4,F1-C2-C4-N5 60°; C2-C4-N5-C6 180°; N5-C6-C7-C8 0°,3.67

### FC(F)C/N=C\c1ccco1

conformer,shape,energy above the lowest (kcal/mol)
1,F1-C2-C4-N5 -171°; C2-C4-N5-C6 -176°; N5-C6-C7-C8 -1°,0.00
2,F1-C2-C4-N5 172°; C2-C4-N5-C6 174°; N5-C6-C7-C8 -179°,0.36
3,F1-C2-C4-N5 -69°; C2-C4-N5-C6 106°; N5-C6-C7-C8 -26°,1.01
4,F1-C2-C4-N5 -174°; C2-C4-N5-C6 -105°; N5-C6-C7-C8 179°,1.32

### FC(F)C/N=C/c1ccncc1

conformer,shape,energy above the lowest (kcal/mol)
1,F1-C2-C4-N5 -174°; C2-C4-N5-C6 -119°; N5-C6-C7-C8 0°,0.00
2,F1-C2-C4-N5 -58°; C2-C4-N5-C6 -112°; N5-C6-C7-C8 1°,1.88
3,F1-C2-C4-N5 -59°; C2-C4-N5-C6 180°; N5-C6-C7-C8 -180°,3.52

### FC(F)C/N=C\c1ccncc1

conformer,shape,energy above the lowest (kcal/mol)
1,F1-C2-C4-N5 69°; C2-C4-N5-C6 -120°; N5-C6-C7-C8 -128°,0.00
2,F1-C2-C4-N5 -70°; C2-C4-N5-C6 144°; N5-C6-C7-C8 43°,0.23
3,F1-C2-C4-N5 -70°; C2-C4-N5-C6 -150°; N5-C6-C7-C8 -42°,1.11

### F/C=N/CC(F)(F)F

conformer,shape,energy above the lowest (kcal/mol)
1,C2-N3-C4-C5 -120°; N3-C4-C5-F6 62°,0.00
2,C2-N3-C4-C5 179°; N3-C4-C5-F6 -180°,1.59